Computed positions (Å), displacements from the relaxed shape (Å), forces (eV/Å, ±0.009) and work on the way back, half of force times distance (eV), distorted molecules. Atoms in the order of the SMILES, hydrogens last

COC(=O)/C=C\C=C/C1CCC1:

atom x y z dx dy dz Fx Fy Fz work
C1 1.99 4.59 -2.46 0.00 0.00 0.00 0.00 -0.01 -0.02 0.00
O2 1.75 3.18 -2.61 0.00 0.00 0.00 0.01 0.00 0.01 0.00
C3 1.17 2.60 -1.54 0.00 0.00 0.00 0.02 -0.02 -0.05 0.00
O4 0.86 3.22 -0.55 0.00 0.00 0.00 -0.01 0.03 0.04 0.00
C5 0.99 1.16 -1.80 0.00 0.00 0.00 0.01 0.00 0.01 0.00
C6 0.44 0.28 -0.94 0.00 0.00 0.00 0.00 -0.02 -0.02 0.00
C7 -0.10 0.56 0.38 0.00 0.00 0.00 -0.01 0.00 0.01 0.00
C8 -0.64 -0.37 1.19 0.00 0.00 0.00 0.04 -0.01 0.04 0.00
C9 -0.79 -1.83 0.95 0.00 0.00 0.00 0.58 -0.47 0.00 0.00
C10 -2.18 -2.46 1.21 0.00 0.00 0.00 0.52 -0.01 0.34 0.00
C11 -1.46 -3.70 1.80 0.00 0.00 0.00 0.78 -0.03 -0.14 0.00
C12 -0.15 -2.84 2.00 0.07 -0.04 -0.01 -5.54 2.44 1.24 0.25
H13 1.06 5.11 -2.29 0.00 0.00 0.00 -0.01 0.01 0.00 0.00
H14 2.46 4.90 -3.38 0.00 0.00 0.00 -0.01 0.00 0.01 0.00
H15 2.65 4.77 -1.61 0.00 0.00 0.00 0.00 0.00 0.00 0.00
H16 1.35 0.81 -2.75 0.00 0.00 0.00 -0.01 0.00 0.00 0.00
H17 0.39 -0.75 -1.28 0.00 0.00 0.00 0.00 0.02 0.00 0.00
H18 -0.06 1.59 0.71 0.00 0.00 0.00 0.00 -0.01 -0.01 0.00
H19 -1.00 -0.04 2.15 0.00 0.00 0.00 0.00 0.01 0.00 0.00
H20 -0.44 -2.13 -0.04 0.00 0.00 0.00 -0.08 0.08 -0.08 0.00
H21 -2.71 -1.91 1.98 0.00 0.00 0.00 -0.01 -0.01 -0.01 0.00
H22 -2.84 -2.60 0.36 0.00 0.00 0.00 0.05 -0.02 0.00 0.00
H23 -1.90 -4.18 2.67 0.00 0.00 0.00 0.07 0.02 0.02 0.00
H24 -1.28 -4.45 1.03 0.00 0.00 0.00 -0.13 -0.06 -0.03 0.00
H25 -0.24 -2.34 3.00 0.00 0.00 0.00 0.48 -0.52 -0.75 0.00
H26 0.76 -3.23 1.83 0.00 0.00 0.00 3.26 -1.41 -0.64 0.00

Sum of the work: 0.25 eV. Energy above the relaxed shape: 0.26 eV

C[Si](C)(C)/C(COC(F)(F)F)=N\O:

atom x y z dx dy dz Fx Fy Fz work
C1 -2.75 -0.48 -0.20 -0.01 0.01 0.03 -0.43 -6.20 -3.59 0.08
Si2 -1.10 -0.35 -0.60 -0.19 0.04 -0.02 6.28 -2.26 0.78 0.65
C3 -0.01 -2.00 -0.02 0.08 -0.04 -0.02 -3.06 0.49 -0.45 0.13
C4 -0.45 -0.02 -2.24 0.12 0.09 0.15 -3.56 -1.01 -4.77 0.62
C5 -0.30 1.06 0.31 -0.15 0.01 -0.10 4.86 -0.31 4.07 0.57
C6 1.02 0.79 1.38 0.03 -0.05 0.01 -2.20 0.42 0.21 0.04
O7 2.18 0.32 0.71 0.08 -0.03 0.12 -13.03 5.88 -9.55 1.18
C8 3.13 -0.01 1.23 -0.03 0.04 -0.08 9.32 -5.89 6.19 0.51
F9 3.62 0.86 2.06 -0.04 -0.05 -0.02 2.39 2.25 1.46 0.12
F10 2.77 -1.03 2.06 -0.09 0.05 -0.06 0.97 -2.43 1.37 0.15
F11 4.07 -0.47 0.38 -0.03 -0.02 -0.09 -0.03 0.39 0.42 0.02
N12 -0.31 2.32 0.40 0.20 0.05 0.06 -3.82 -0.40 -2.58 0.47
O13 -1.69 2.45 -0.53 -0.12 0.00 0.02 0.64 4.99 0.79 0.03
H14 -3.19 0.28 -0.59 0.06 -0.14 -0.04 -3.21 4.92 -2.49 0.39
H15 -3.20 -1.44 -0.69 -0.03 -0.10 0.06 0.76 1.54 0.62 0.07
H16 -3.00 -0.55 0.74 -0.08 0.07 -0.10 -1.04 -0.28 5.62 0.25
H17 -0.57 -2.91 -0.45 -0.03 -0.09 0.06 0.91 1.31 0.52 0.06
H18 -0.24 -2.03 1.08 -0.02 0.09 0.01 1.10 -0.28 -0.79 0.03
H19 1.04 -2.01 -0.38 0.06 -0.04 -0.16 -0.54 0.12 0.71 0.08
H20 0.55 -0.17 -2.67 0.04 -0.12 -0.09 -0.09 0.70 0.98 0.09
H21 -1.06 0.90 -2.65 -0.04 0.08 0.08 1.71 -1.55 0.46 0.08
H22 -0.97 -0.96 -2.91 0.00 -0.03 0.08 0.87 2.18 1.59 -0.03
H23 1.15 1.78 1.89 -0.11 0.00 0.04 0.55 -0.67 -0.78 0.05
H24 0.75 0.10 2.20 0.02 0.01 0.08 0.06 -0.04 -0.82 0.03
H25 -1.84 3.52 -0.55 -0.12 0.12 -0.04 0.56 -3.87 0.05 0.27

Sum of the work: 5.91 eV. Energy above the relaxed shape: 5.88 eV

COC[C@@H](F)CC1CC1:

atom x y z dx dy dz Fx Fy Fz work
C1 2.39 0.54 1.63 0.07 -0.04 -0.02 -1.64 4.38 3.22 0.18
O2 1.74 -0.30 0.87 0.11 0.04 0.03 -3.98 -3.05 -2.25 0.31
C3 0.38 -0.64 1.37 0.01 0.01 -0.01 1.73 -1.47 1.28 0.01
C4 -0.33 -1.71 0.45 -0.02 -0.08 0.00 0.94 2.41 1.92 0.11
F5 -1.54 -1.97 1.06 -0.01 -0.01 0.02 0.10 -0.26 0.07 0.00
C6 -0.52 -1.12 -0.85 0.04 -0.02 0.10 -4.20 0.21 -4.44 0.31
C7 -1.41 0.20 -1.01 -0.03 0.03 -0.03 -0.23 -2.71 3.25 0.09
C8 -0.69 1.49 -0.89 -0.01 -0.01 0.01 -0.02 1.65 0.91 0.00
C9 -1.30 1.06 -2.18 0.00 0.02 0.02 -0.76 0.07 -1.69 0.02
H10 1.84 1.62 1.71 0.06 0.09 -0.01 0.77 -2.07 0.06 0.07
H11 2.51 0.19 2.66 0.04 0.00 0.00 0.18 0.04 0.04 0.00
H12 3.28 0.82 1.21 -0.01 0.06 0.02 2.28 0.14 -0.91 0.02
H13 0.54 -1.08 2.40 0.06 0.04 0.03 -0.16 0.23 -1.01 0.02
H14 -0.24 0.23 1.54 0.00 -0.02 0.05 0.02 0.33 -0.54 0.02
H15 0.26 -2.59 0.36 -0.02 -0.04 -0.03 0.29 -0.84 0.32 -0.01
H16 0.38 -0.97 -1.38 -0.02 -0.05 0.04 1.19 0.18 -0.25 0.02
H17 -1.13 -1.87 -1.54 -0.06 0.01 -0.03 1.29 1.04 1.39 0.05
H18 -2.39 0.06 -0.43 -0.05 -0.05 0.06 1.36 0.49 -1.24 0.08
H19 0.39 1.43 -0.77 -0.01 -0.05 0.06 -0.34 0.09 -0.16 0.01
H20 -1.17 2.36 -0.37 0.00 0.06 0.00 0.48 -0.91 -0.46 0.03
H21 -2.24 1.51 -2.54 -0.04 -0.03 -0.01 0.68 0.02 0.34 0.02
H22 -0.66 0.74 -2.99 -0.02 0.01 0.00 0.05 0.04 0.17 0.00

Sum of the work: 1.33 eV. Energy above the relaxed shape: 1.33 eV

C=CCc1cc(P(C)C)n[nH]1:

atom x y z dx dy dz Fx Fy Fz work
C1 -0.42 2.44 -3.59 -0.05 0.08 0.16 0.98 -1.19 -20.79 1.74
C2 -0.33 2.54 -2.44 0.12 0.04 -0.01 -2.87 0.09 13.46 0.24
C3 -1.40 1.84 -1.71 0.05 0.05 -0.14 -0.63 1.56 4.97 0.32
C4 -0.66 1.00 -0.75 0.14 0.17 -0.13 -0.69 -3.40 2.61 0.51
C5 -0.93 0.63 0.57 0.09 0.10 -0.14 -3.21 0.52 3.90 0.39
C6 -0.14 -0.52 1.02 -0.05 -0.04 0.00 3.40 2.79 -2.05 0.14
P7 0.36 -1.38 2.60 0.23 -0.07 -0.03 -8.42 2.43 0.28 1.06
C8 1.98 -1.27 2.86 0.03 -0.09 0.07 4.84 7.48 -8.29 0.55
C9 -0.15 -3.01 2.13 -0.16 0.05 0.05 10.60 2.32 1.09 0.76
N10 0.84 -0.68 0.09 0.17 0.11 0.13 -3.60 0.37 -2.76 0.47
N11 0.22 0.06 -1.12 0.01 0.04 -0.10 4.18 -1.85 1.22 0.08
H12 0.41 2.98 -4.24 0.03 0.10 0.09 -1.83 -1.11 0.81 0.05
H13 -1.18 1.76 -4.29 -0.12 0.04 0.00 1.97 1.97 2.30 0.08
H14 0.28 3.17 -1.91 0.02 0.03 0.00 1.69 1.23 1.19 -0.04
H15 -2.09 1.19 -2.29 0.07 -0.07 -0.09 0.30 1.16 0.36 0.05
H16 -1.87 2.62 -0.82 0.15 0.11 0.16 0.32 -1.89 -3.08 0.33
H17 -1.76 1.08 1.34 -0.02 0.10 -0.02 2.08 -0.91 -2.43 0.04
H18 2.32 -1.83 3.54 0.05 -0.04 -0.10 2.69 -4.26 4.95 0.10
H19 2.25 -0.05 3.17 0.02 0.10 0.19 -1.00 -3.57 -0.81 0.27
H20 2.67 -1.37 1.68 0.22 0.16 -0.21 -1.60 -0.07 3.58 0.56
H21 -0.81 -3.54 1.77 0.21 -0.25 -0.04 -8.12 -3.68 -2.55 0.34
H22 0.35 -3.51 2.94 0.05 0.20 0.03 -0.24 -1.08 0.66 0.10
H23 0.59 -3.32 1.28 -0.07 -0.07 0.05 -0.30 0.66 0.93 -0.01
H24 0.84 0.02 -1.93 0.19 0.02 -0.01 -0.52 0.46 0.44 0.05

Sum of the work: 8.16 eV. Energy above the relaxed shape: 8.79 eV